Bond dissociation enthalpies of CC(=O)Oc1csc(C(N)=O)n1, calculated (isolated molecules, 298.15 K, ±2 kJ/mol):

{"bond": "C-H", "radicals_formed": "CC(=O)Oc1[c]sc(C(N)=O)n1 + hydrogen atom ([H])", "bond_dissociation_enthalpy_kj_per_mol": 496.8}
{"bond": "N-H", "radicals_formed": "CC(=O)Oc1csc(C([NH])=O)n1 + hydrogen atom ([H])", "bond_dissociation_enthalpy_kj_per_mol": 486.5}
{"bond": "C-N", "radicals_formed": "CC(=O)Oc1csc([C]=O)n1 + amino radical ([NH2])", "bond_dissociation_enthalpy_kj_per_mol": 434.6}
{"bond": "C-C", "radicals_formed": "CC(=O)Oc1cs[c]n1 + N[C]=O", "bond_dissociation_enthalpy_kj_per_mol": 433.6}
{"bond": "C-O", "radicals_formed": "CC([O])=O + NC(=O)c1n[c]cs1", "bond_dissociation_enthalpy_kj_per_mol": 428.4}
{"bond": "C-H", "radicals_formed": "[CH2]C(=O)Oc1csc(C(N)=O)n1 + hydrogen atom ([H])", "bond_dissociation_enthalpy_kj_per_mol": 410.9}
{"bond": "C-C", "radicals_formed": "methyl radical ([CH3]) + NC(=O)c1nc(O[C]=O)cs1", "bond_dissociation_enthalpy_kj_per_mol": 397.2}
{"bond": "C-O", "radicals_formed": "acetyl radical (C[C]=O) + NC(=O)c1nc([O])cs1", "bond_dissociation_enthalpy_kj_per_mol": 303.0}